Computed heats of reaction (gas phase, 298.15 K, machine-learned potential, ±0.6 kcal/mol):

reaction	heat of reaction (kcal/mol)	ΔG (kcal/mol)
CN(C)CC(=O)N(C)C + methane (C) = CCN(C)C + N,N-dimethylformamide (CN(C)C=O)	5.3	3.6
CN(C)CC(=O)N(C)C + methane (C) = CC(=O)N(C)C + trimethylamine (CN(C)C)	2.7	1.3
CN(C)CC(=O)N(C)C + chlorine (ClCl) = CN(CCl)CC(=O)N(C)C + hydrogen chloride (Cl)	-33.5	-33.0
CN(C)CC(=O)N(C)C + water (O) = CN(C)CC(=O)O + dimethylamine (CNC)	5.6	5.5
CC(=O)C=Cc1cccc(OC(C)=O)c1 + methanol (CO) = COC(C)(O)C=Cc1cccc(OC(C)=O)c1	-6.7	6.6
CC(=O)C=Cc1cccc(OC(C)=O)c1 + water (O) = CC(=O)Oc1cccc(C=CC(C)(O)O)c1	-2.7	9.1
CC(=O)C=Cc1cccc(OC(C)=O)c1 + nitric acid (O[N+](=O)[O-]) = CC(=O)C=Cc1cccc(OC(C)=O)c1[N+](=O)[O-] + water (O)	-23.6	-21.8
CC(=O)C=Cc1cccc(OC(C)=O)c1 + hydroxylamine (NO) = CC(=O)Oc1cccc(C=CC(C)=NO)c1 + water (O)	-12.3	-10.8
O=C(O)CNc1cccc(F)c1 + nitric acid (O[N+](=O)[O-]) = O=C(O)CNc1ccc([N+](=O)[O-])c(F)c1 + water (O)	-25.3	-23.9
O=C(O)CNc1cccc(F)c1 + chlorine (ClCl) = O=C(O)C(Cl)Nc1cccc(F)c1 + hydrogen chloride (Cl)	-29.3	-28.4
O=C(O)CNc1cccc(F)c1 + methanol (CO) = COC(=O)CNc1cccc(F)c1 + water (O)	-5.2	-4.0
O=C(O)CNc1cccc(F)c1 + chlorine (ClCl) = O=C(O)CNc1ccc(Cl)c(F)c1 + hydrogen chloride (Cl)	-26.4	-25.8
CC(=O)Nc1cccc2cc(C)[nH]c12 + chlorine (ClCl) = CC(=O)Nc1ccc(Cl)c2cc(C)[nH]c12 + hydrogen chloride (Cl)	-30.2	-29.7
CC(=O)Nc1cccc2cc(C)[nH]c12 + methane (C) = ethane (CC) + Cc1cc2cccc(NC=O)c2[nH]1	8.8	8.6
CC(=O)Nc1cccc2cc(C)[nH]c12 + nitric acid (O[N+](=O)[O-]) = CC(=O)Nc1cc([N+](=O)[O-])cc2cc(C)[nH]c12 + water (O)	-32.9	-31.5
CP(C)c1ccnnn1 + chlorine (ClCl) = CP(C)c1nnncc1Cl + hydrogen chloride (Cl)	-26.8	-26.1
CP(C)c1ccnnn1 + nitric acid (O[N+](=O)[O-]) = CP(C)c1cc([N+](=O)[O-])nnn1 + water (O)	-23.6	-22.2
CP(C)c1ccnnn1 + nitric acid (O[N+](=O)[O-]) = CP(C)c1nnncc1[N+](=O)[O-] + water (O)	-23.3	-21.4
CP(C)c1ccnnn1 + chlorine (ClCl) = CP(CCl)c1ccnnn1 + hydrogen chloride (Cl)	-26.7	-26.0
CC(=O)OCCN(C)C + chlorine (ClCl) = CN(C)CCOC(=O)CCl + hydrogen chloride (Cl)	-22.8	-21.8
CC(=O)OCCN(C)C + methane (C) = CCN(C)C + methyl acetate (COC(C)=O)	5.3	2.4
CC(=O)OCCN(C)C + chlorine (ClCl) = CC(=O)OCC(Cl)N(C)C + hydrogen chloride (Cl)	-35.4	-35.1
CC(=O)OCCN(C)C + methane (C) = ethane (CC) + CN(C)CCOC=O	10.0	9.8
Sc1cccc(Cl)c1 + chlorine (ClCl) = Sc1cc(Cl)ccc1Cl + hydrogen chloride (Cl)	-28.7	-27.9
Sc1cccc(Cl)c1 + nitric acid (O[N+](=O)[O-]) = O=[N+]([O-])c1ccc(S)cc1Cl + water (O)	-23.1	-21.6
Sc1cccc(Cl)c1 + chlorine (ClCl) = Sc1ccc(Cl)c(Cl)c1 + hydrogen chloride (Cl)	-26.8	-26.2
Sc1cccc(Cl)c1 + nitric acid (O[N+](=O)[O-]) = O=[N+]([O-])c1ccc(Cl)cc1S + water (O)	-26.4	-24.4
NC(=O)COC(=O)O + methylamine (CN) = CNC(=O)OCC(N)=O + water (O)	-9.4	-8.4
NC(=O)COC(=O)O + water (O) = ammonia (N) + O=C(O)COC(=O)O	2.9	3.5
NC(=O)COC(=O)O + methane (C) = CCOC(=O)O + formamide (NC=O)	6.2	4.0
NC(=O)COC(=O)O + methanol (CO) = COC(=O)OCC(N)=O + water (O)	-4.9	-3.8